**Computed proton affinities (isolated molecules, 298.15 K, ±2 kJ/mol)**

ClN1CCOC(Br)C1:

ion formed,atom,proton affinity (kJ/mol)
Cl[NH+]1CCOC(Br)C1,N,878.4
ClN1CC[OH+]C(Br)C1,O,772.6

ClN1CCOC(Cc2ccccc2)C1:

ion formed,atom,proton affinity (kJ/mol)
Cl[NH+]1CCOC(Cc2ccccc2)C1,N,892.2
ClN1CC[OH+]C(Cc2ccccc2)C1,O,831.9

ClN1CCOC(c2ccccc2)C1:

ion formed,atom,proton affinity (kJ/mol)
Cl[NH+]1CCOC(c2ccccc2)C1,N,886.4
ClN1CC[OH+]C(c2ccccc2)C1,O,826.2

FC(F)(F)C1CN(C2CC2)CCO1:

ion formed,atom,proton affinity (kJ/mol)
FC(F)(F)C1C[NH+](C2CC2)CCO1,N,912.4
FC(F)(F)C1CN(C2CC2)CC[OH+]1,O,784.3